# Geometry and vibrations of CC(C)c1ccncc1C(F)(F)F, C9H10F3N, computed (isolated molecules, Å, at the energy minimum)

23
CC(C)c1ccncc1C(F)(F)F
F -0.334 -0.786 -2.685
H 3.022 0.844 -0.737
H -2.886 -2.033 -0.406
C -1.389 -0.419 -1.941
H 1.535 2.831 -0.110
N -1.979 -1.941 1.433
C -0.040 -0.533 1.577
F -2.454 -1.046 -2.444
H 2.604 0.055 0.782
H -0.905 -1.687 3.165
H -0.165 2.565 0.292
C 0.835 2.137 0.353
H 2.349 -0.790 -0.746
H 0.749 -0.141 2.202
H 1.102 2.044 1.406
F -1.575 0.893 -2.153
H 0.676 0.942 -1.401
C -0.971 -1.404 2.123
C 0.899 0.782 -0.350
C -2.068 -1.597 0.150
C 2.302 0.182 -0.257
C -1.182 -0.729 -0.486
C -0.123 -0.168 0.235

Frequencies (harmonic, cm-1): 9, 78, 99, 148, 152, 234, 238, 261, 283, 286, 347, 352, 398, 480, 481, 574, 577, 600, 622, 694, 753, 793, 808, 860, 918, 938, 962, 978, 1008, 1049, 1080, 1119, 1140, 1154, 1169, 1189, 1224, 1254, 1267, 1321, 1351, 1362, 1405, 1406, 1425, 1454, 1493, 1499, 1511, 1513, 1533, 1613, 1646, 3037, 3038, 3105, 3112, 3122, 3124, 3133, 3176, 3199, 3205
Zero-point energy: 468.7 kJ/mol
Entropy at 298.15 K (vibrations below 60 cm^-1 counted as 60): 448.7 J/(mol K)
Rotational constants (GHz): 0.941, 0.800, 0.520